## Computed enthalpies of isomers (isolated molecules, 298.15 K)

### C11H11F3O (±1 kJ/mol)

{"isomer": "O[C@@H]1CC[C@@H]1c1ccc(C(F)(F)F)cc1", "enthalpy_above_the_lowest_of_these_kj_per_mol": 4}
{"isomer": "O[C@@H]1CC[C@H]1c1ccc(C(F)(F)F)cc1", "enthalpy_above_the_lowest_of_these_kj_per_mol": 0}

### C6H8ClNO (±0.8 kJ/mol)

{"isomer": "C=C[C@@H]1NC(=O)[C@@H]1CCl", "enthalpy_above_the_lowest_of_these_kj_per_mol": 1}
{"isomer": "C=C[C@@H]1NC(=O)[C@H]1CCl", "enthalpy_above_the_lowest_of_these_kj_per_mol": 0}

### C8H12F5NO2 (±1.1 kJ/mol)

{"isomer": "FC(F)OC[C@@H]1C[C@@H](C(F)(F)F)CNCO1", "enthalpy_above_the_lowest_of_these_kj_per_mol": 6}
{"isomer": "FC(F)OC[C@@H]1C[C@H](C(F)(F)F)CNCO1", "enthalpy_above_the_lowest_of_these_kj_per_mol": 0}

### C13H12O3 (±3 kJ/mol)

{"isomer": "COc1ccc(-c2ccc([C@@H]3CO3)o2)cc1", "enthalpy_above_the_lowest_of_these_kj_per_mol": 248}
{"isomer": "COC(=O)c1ccc(Cc2ccccc2)o1", "enthalpy_above_the_lowest_of_these_kj_per_mol": 72}
{"isomer": "COC(=O)c1cccc(Cc2ccco2)c1", "enthalpy_above_the_lowest_of_these_kj_per_mol": 71}
{"isomer": "COC(=O)c1cccc2ccc(OC)cc12", "enthalpy_above_the_lowest_of_these_kj_per_mol": 30}
{"isomer": "COc1cccc2ccc(OC(C)=O)cc12", "enthalpy_above_the_lowest_of_these_kj_per_mol": 26}
{"isomer": "COc1ccc2cccc(OC(C)=O)c2c1", "enthalpy_above_the_lowest_of_these_kj_per_mol": 25}
{"isomer": "COC(=O)c1ccc2cccc(OC)c2c1", "enthalpy_above_the_lowest_of_these_kj_per_mol": 22}
{"isomer": "O=C(O)CCc1cccc(-c2ccco2)c1", "enthalpy_above_the_lowest_of_these_kj_per_mol": 18}
{"isomer": "COC(=O)c1cccc2ccc(CO)cc12", "enthalpy_above_the_lowest_of_these_kj_per_mol": 9}
{"isomer": "CC(=O)Oc1ccc2cccc(CO)c2c1", "enthalpy_above_the_lowest_of_these_kj_per_mol": 2}
{"isomer": "CC(=O)Oc1cccc2ccc(CO)cc12", "enthalpy_above_the_lowest_of_these_kj_per_mol": 1}
{"isomer": "COC(=O)c1ccc2cccc(CO)c2c1", "enthalpy_above_the_lowest_of_these_kj_per_mol": 0}